**Geometry, calculated (gas phase, Å, at the energy minimum)**

22
C7H9N5S
H -1.4785 1.7474 0.3039
C 2.6956 1.0046 1.2874
H -3.6747 -0.7501 -0.9372
H -2.0403 -0.3645 1.4243
H -0.4693 1.4841 1.7178
N -0.5941 -1.4651 -1.3730
S 3.3355 -1.2001 0.6920
H -0.3947 -0.9392 1.2731
C -2.6818 -1.0430 -1.2270
H 2.6975 1.9750 1.7610
C 0.5675 1.3282 -0.1676
H 0.3519 1.0309 -1.1930
H 0.8237 2.3876 -0.1845
N 2.0021 -0.6799 -0.0890
C -0.6760 1.1282 0.7064
C -1.1560 -0.3248 0.7895
C -1.5024 -0.9171 -0.5341
N -1.1603 -1.9005 -2.5077
C 1.7502 0.5559 0.3253
N 3.6342 0.1232 1.5823
N -2.4351 -1.6460 -2.4222
H 0.4048 -1.5348 -1.2277

Structure: c1nsnc1CCCc1cnn[nH]1

44
C15H25N3S
H 1.6579 -1.4249 3.5529
C 1.4927 -0.8183 2.6615
H -2.0214 -0.7102 1.1091
C -0.1264 -0.0636 0.2936
C 0.2087 -0.0107 2.7969
H 0.3502 -0.3547 -2.3880
H -3.5811 2.4380 -0.7734
C -2.2344 -0.7264 -1.0203
C 1.4483 -1.7035 1.4220
H -0.6305 -0.6934 2.9688
S 3.9819 1.4629 -3.0872
H -1.0973 2.4020 2.5266
C 1.1920 -1.0461 -2.2798
C 1.1773 -0.8765 0.1740
C -1.3959 -0.9281 0.2424
N 4.7237 0.1142 -2.5531
H 4.0131 -1.7314 -1.8810
H -3.1972 -1.2235 -0.8756
H -3.6487 1.1260 0.3723
H 0.2584 0.6458 3.6686
H -1.5962 1.1647 -1.8710
C 2.4543 -0.2704 -2.5067
C -2.4893 0.7304 -1.4144
H -0.1442 0.6172 -0.5590
H -2.3751 3.3116 0.9050
H -2.1267 1.0422 2.1923
C -2.9729 1.6657 -0.2992
H 2.3427 -0.1342 2.5814
H 0.7639 1.5134 1.4104
H 0.6633 -2.4583 1.5390
C 3.7713 -0.7544 -2.2685
N 2.4330 0.9699 -2.9642
C -1.9066 2.3972 0.5366
H 2.3874 -2.2411 1.2885
C -1.3378 1.6637 1.7578
H 0.5320 -2.4459 -0.9610
H 1.9959 -0.1525 0.0795
N 1.2576 -1.7419 -1.0027
H -3.2412 0.7194 -2.2061
H 1.0956 -1.7998 -3.0636
C -0.0764 0.8205 1.5478
H -1.1504 -1.9895 0.3324
H -1.7584 -1.2303 -1.8661
H -1.0935 2.7250 -0.1185

Structure: c1nsnc1CN[C@@H]1CCC[C@@H]2CCCCCC[C@@H]21

44
C15H25N3S
C 0.7587 -1.0629 0.2446
N -0.1378 -1.9205 1.0266
H -0.1315 -1.6369 1.9962
C 2.1442 -0.8890 0.8750
H 2.6035 -1.8615 1.0627
N 0.4824 -4.6497 -1.1297
C -0.9941 3.2155 -1.3527
C 0.1877 -3.3377 0.9378
H -0.3946 4.3877 0.3195
H -2.3775 -3.1170 -0.4651
C -0.0050 1.0996 1.3072
C -0.4748 2.1555 -2.3317
C 1.3785 1.2657 1.9385
H 1.5261 -0.6368 2.9280
C -0.2543 3.3566 -0.0098
H -0.3265 -3.8529 1.7509
C -0.7085 2.4548 1.1469
N -1.7841 -4.3055 -2.0749
H -1.7872 2.3077 1.0635
H -0.9177 4.1819 -1.8543
C 0.1221 0.3116 -0.0009
H -0.6226 0.5130 1.9997
C -1.5920 -3.7025 -0.9165
H 0.8710 -1.5526 -0.7284
H 0.6127 2.1013 -2.2364
H -0.5604 2.9961 2.0850
H 3.0752 0.0791 2.5626
H 1.2904 1.8051 2.8843
H 1.9978 1.8832 1.2789
H 1.2549 -3.5656 1.0289
C -1.0883 0.7584 -2.2088
H 0.8209 3.2482 -0.1806
H -0.5006 0.0697 -2.8226
H 2.7880 -0.3724 0.1579
H -0.6578 2.5024 -3.3506
C -0.2937 -3.8987 -0.3668
H -1.5098 -0.8296 -0.8223
C -1.1899 0.2120 -0.7870
H -2.0901 0.7735 -2.6450
S -0.3927 -5.0716 -2.4385
H 0.8500 0.8558 -0.6118
C 2.0717 -0.0742 2.1631
H -2.0611 3.0613 -1.1642
H -1.9833 0.7421 -0.2593

Structure: c1nsnc1CN[C@@H]1CCC[C@H]2CCCCCC[C@@H]21

40
C14H22N2OS
C -0.3876 2.1902 -1.0322
C 0.2280 -0.2681 -0.9736
H -1.8669 -1.9654 -0.2308
H 1.6836 2.7327 -1.1881
C -0.9417 -0.8140 -1.7932
C 1.4505 0.0557 -1.8346
H 0.5250 -1.0631 -0.2779
C -0.1845 0.9602 -0.1448
C -1.0799 -0.2299 1.8938
H -3.3957 -0.1818 0.5704
C 1.6031 -1.2786 2.5744
H 1.7079 -0.8132 -2.4455
N 2.6150 -0.6866 1.9524
C -2.1347 -1.1451 -0.9027
O -0.1135 0.4129 2.7111
H -1.2381 2.0445 -1.7038
H -0.6895 -1.1855 1.5321
C 0.8564 2.4900 -1.8621
H 0.6903 3.3659 -2.4916
H -1.2515 -0.0833 -2.5445
C 1.4998 -2.6592 2.2642
H 2.1582 1.4963 -3.2731
H 0.4630 1.0945 -3.4511
H 2.3008 0.2415 -1.1712
H 0.7551 -3.3371 2.6548
H 0.0475 -1.1777 4.0303
N 2.4190 -3.0986 1.4191
H -0.6156 -1.7028 -2.3386
C 0.6748 -0.4880 3.4542
C -1.4200 0.6773 0.7233
H -1.7545 1.6268 1.1534
S 3.3492 -1.8178 1.0522
H 1.2567 0.1155 4.1470
H -1.9774 -0.4411 2.4876
H -0.6339 3.0454 -0.3985
H -2.9707 -1.5017 -1.5063
H 0.6437 1.1907 0.5327
C 1.2458 1.2864 -2.7126
C -2.5679 0.0768 -0.0945
H -2.9498 0.8347 -0.7817

Structure: c1nsnc1COC[C@@H]1CCC[C@H]2CCCC[C@H]21

50
C17H27N3O2S
H -4.0833 -0.7331 0.8722
C -3.0504 -1.0762 0.7583
C 2.7043 0.8069 1.4652
H -4.2236 -3.7382 -1.1345
C -3.8196 -2.7272 -1.0503
C 5.8836 2.6340 0.8935
H -1.9562 0.6809 -3.4599
N -0.4820 1.1021 -2.0555
N 6.4286 3.6036 1.5914
H 0.7736 1.6385 1.7089
H -0.8663 2.2140 -0.3704
H 2.8302 0.8620 2.5475
C 1.1105 -1.2217 1.3336
H -2.4219 1.8169 -2.1913
H 0.5014 -1.2344 -0.7465
S 5.4297 3.9150 2.8469
H 3.2555 -1.2277 1.5522
H -4.6745 -2.0513 -1.1215
H -3.6012 -0.2428 -1.8386
H 1.9856 2.7927 1.2512
H -3.7193 -3.0678 1.0626
H -0.8511 0.5249 1.2888
O -1.9417 -1.4660 -2.0308
C -3.1391 -2.5402 0.3028
C 2.4953 -0.6364 1.0402
H 0.0526 0.2907 -2.3470
H -2.2551 -3.4075 -2.3662
C -1.8779 0.8896 -2.3932
C -2.5290 -0.2395 -1.6105
C 4.6420 2.1754 1.4363
C 0.0389 -1.0964 0.2344
N 4.2667 2.8068 2.5257
H -2.6150 -1.0477 1.7616
C -2.3174 -0.0387 -0.1122
H 2.7123 -0.7274 -0.0253
H 6.3563 2.2448 0.0056
H -2.7921 0.9248 0.1144
C 1.1944 1.6481 -0.4221
O 3.9694 1.1790 0.8605
C 1.6233 1.7871 1.0413
H -0.6205 -1.9499 0.3514
H 1.3992 2.5630 -0.9758
H 1.2543 -2.2886 1.5102
H -3.4400 -2.3528 -3.1458
H 1.7866 0.8739 -0.9145
H -2.1613 -3.0209 0.2794
H 0.7218 -0.8183 2.2743
C -2.8695 -2.5187 -2.2246
C -0.2806 1.3213 -0.6255
C -0.8270 0.1733 0.2516

Structure: c1nsnc1O[C@@H]1CCC[C@@H]2[C@@H]3CCCCO[C@@H]3CN[C@@H]2CC1